**Bond dissociation enthalpies (calculated, gas phase, 298.15 K, ±2 kJ/mol)**

CCN1CCC(Cc2ccccc2)CC1:

bond: radicals formed | bond dissociation enthalpy (kJ/mol)
C-H: CCN1CCC(Cc2cc[c]cc2)CC1 + hydrogen atom ([H]) | 472.1
C-H: CCN1CCC(Cc2c[c]ccc2)CC1 + hydrogen atom ([H]) | 470.3
C-H: CCN1CCC(Cc2[c]cccc2)CC1 + hydrogen atom ([H]) | 470.0
C-C: [CH2]C1CCN(CC)CC1 + phenyl radical ([c]1ccccc1) | 433.2
C-H: [CH2]CN1CCC(Cc2ccccc2)CC1 + hydrogen atom ([H]) | 422.4
C-H: CCN1C[CH]C(Cc2ccccc2)CC1 + hydrogen atom ([H]) | 420.5
C-H: CCN1CC[C](Cc2ccccc2)CC1 + hydrogen atom ([H]) | 409.6
C-H: C[CH]N1CCC(Cc2ccccc2)CC1 + hydrogen atom ([H]) | 385.4
C-H: CCN1[CH]CC(Cc2ccccc2)CC1 + hydrogen atom ([H]) | 384.8
C-H: CCN1CCC([CH]c2ccccc2)CC1 + hydrogen atom ([H]) | 370.9
C-C: methyl radical ([CH3]) + [CH2]N1CCC(Cc2ccccc2)CC1 | 340.2
C-N: ethyl radical ([CH2]C) + c1ccc(CC2CC[N]CC2)cc1 | 336.7
C-C: CCN1CC[CH]CC1 + benzyl radical ([CH2]c1ccccc1) | 325.7

CCN1CCC(N(C)C)CC1:

C-H: [CH2]CN1CCC(N(C)C)CC1 + hydrogen atom ([H]) | 422.6
C-H: CCN1C[CH]C(N(C)C)CC1 + hydrogen atom ([H]) | 418.7
C-H: C[CH]N1CCC(N(C)C)CC1 + hydrogen atom ([H]) | 385.8
C-H: CCN1CC[C](N(C)C)CC1 + hydrogen atom ([H]) | 384.9
C-H: CCN1[CH]CC(N(C)C)CC1 + hydrogen atom ([H]) | 384.8
C-H: [CH2]N(C)C1CCN(CC)CC1 + hydrogen atom ([H]) | 382.2
C-C: methyl radical ([CH3]) + [CH2]N1CCC(N(C)C)CC1 | 341.0
C-N: ethyl radical ([CH2]C) + CN(C)C1CC[N]CC1 | 336.9
C-N: CCN1CC[CH]CC1 + C[N]C | 326.5
C-N: CCN1CCC([N]C)CC1 + methyl radical ([CH3]) | 322.5

CCN1CCC(NC(C)=O)CC1:

N-H: CCN1CCC([N]C(C)=O)CC1 + hydrogen atom ([H]) | 449.4
C-H: [CH2]CN1CCC(NC(C)=O)CC1 + hydrogen atom ([H]) | 422.7
C-H: CCN1C[CH]C(NC(C)=O)CC1 + hydrogen atom ([H]) | 421.3
C-H: [CH2]C(=O)NC1CCN(CC)CC1 + hydrogen atom ([H]) | 411.8
C-N: CCN1CCC([NH])CC1 + acetyl radical (C[C]=O) | 406.6
C-N: CCN1CC[CH]CC1 + CC([NH])=O | 405.2
C-H: CCN1CC[C](NC(C)=O)CC1 + hydrogen atom ([H]) | 398.9
C-H: C[CH]N1CCC(NC(C)=O)CC1 + hydrogen atom ([H]) | 386.2
C-H: CCN1[CH]CC(NC(C)=O)CC1 + hydrogen atom ([H]) | 384.6
C-C: CCN1CCC(N[C]=O)CC1 + methyl radical ([CH3]) | 368.4
C-C: methyl radical ([CH3]) + [CH2]N1CCC(NC(C)=O)CC1 | 341.4
C-N: ethyl radical ([CH2]C) + CC(=O)NC1CC[N]CC1 | 338.3

CCN1CCC(OC(C)=O)CC1:

C-H: CCN1C[CH]C(OC(C)=O)CC1 + hydrogen atom ([H]) | 425.2
C-H: [CH2]CN1CCC(OC(C)=O)CC1 + hydrogen atom ([H]) | 422.7
C-O: CCN1CCC([O])CC1 + acetyl radical (C[C]=O) | 421.9
C-H: CCN1CC[C](OC(C)=O)CC1 + hydrogen atom ([H]) | 417.1
C-H: [CH2]C(=O)OC1CCN(CC)CC1 + hydrogen atom ([H]) | 412.0
C-C: CCN1CCC(O[C]=O)CC1 + methyl radical ([CH3]) | 392.2
C-H: C[CH]N1CCC(OC(C)=O)CC1 + hydrogen atom ([H]) | 386.3
C-H: CCN1[CH]CC(OC(C)=O)CC1 + hydrogen atom ([H]) | 385.2
C-O: CCN1CC[CH]CC1 + CC([O])=O | 380.7
C-C: methyl radical ([CH3]) + [CH2]N1CCC(OC(C)=O)CC1 | 345.7
C-N: ethyl radical ([CH2]C) + CC(=O)OC1CC[N]CC1 | 337.6